Bond dissociation enthalpies (computed, gas phase, 298.15 K, some bonds left out, ±0.6 kcal/mol)

CC(=O)NC1CCCC([N+](=O)[O-])O1:

| bond | radicals formed | bond dissociation enthalpy (kcal/mol) |
| --- | --- | --- |
| C-N | CC(=O)NC1CCC[CH]O1 + O=[N+][O-] | 60.6 |
| C-C | methyl radical ([CH3]) + O=[C]NC1CCCC([N+](=O)[O-])O1 | 89.4 |
| C-H | CC(=O)NC1CCC[C]([N+](=O)[O-])O1 + hydrogen atom ([H]) | 93.5 |
| C-N | acetyl radical (C[C]=O) + [NH]C1CCCC([N+](=O)[O-])O1 | 95.5 |
| C-H | CC(=O)N[C]1CCCC([N+](=O)[O-])O1 + hydrogen atom ([H]) | 95.9 |
| C-N | CC([NH])=O + O=[N+]([O-])C1CCC[CH]O1 | 97.6 |
| C-H | [CH2]C(=O)NC1CCCC([N+](=O)[O-])O1 + hydrogen atom ([H]) | 99.5 |
| C-H | CC(=O)NC1C[CH]CC([N+](=O)[O-])O1 + hydrogen atom ([H]) | 99.7 |
| C-H | CC(=O)NC1[CH]CCC([N+](=O)[O-])O1 + hydrogen atom ([H]) | 100.6 |
| N-H | CC(=O)[N]C1CCCC([N+](=O)[O-])O1 + hydrogen atom ([H]) | 110.2 |

CCc1cccc2ccc([N+](=O)[O-])cc12:

| bond | radicals formed | bond dissociation enthalpy (kcal/mol) |
| --- | --- | --- |
| C-N | CCc1cccc2cc[c]cc12 + O=[N+][O-] | 74.3 |
| C-C | methyl radical ([CH3]) + [CH2]c1cccc2ccc([N+](=O)[O-])cc12 | 76.4 |
| C-H | C[CH]c1cccc2ccc([N+](=O)[O-])cc12 + hydrogen atom ([H]) | 86.5 |
| C-H | [CH2]Cc1cccc2ccc([N+](=O)[O-])cc12 + hydrogen atom ([H]) | 101.5 |
| C-C | ethyl radical ([CH2]C) + O=[N+]([O-])c1ccc2ccc[c]c2c1 | 103.1 |
| C-H | CCc1[c]ccc2ccc([N+](=O)[O-])cc12 + hydrogen atom ([H]) | 112.7 |
| C-H | CCc1c[c]cc2ccc([N+](=O)[O-])cc12 + hydrogen atom ([H]) | 112.8 |
| C-H | CCc1cccc2[c]cc([N+](=O)[O-])cc12 + hydrogen atom ([H]) | 113.6 |
| C-H | CCc1cc[c]c2ccc([N+](=O)[O-])cc12 + hydrogen atom ([H]) | 113.6 |
| C-H | CCc1cccc2ccc([N+](=O)[O-])[c]c12 + hydrogen atom ([H]) | 114.6 |
| C-H | CCc1cccc2c[c]c([N+](=O)[O-])cc12 + hydrogen atom ([H]) | 115.7 |

CC(=O)c1nc(CO)cs1:

| bond | radicals formed | bond dissociation enthalpy (kcal/mol) |
| --- | --- | --- |
| C-H | CC(=O)c1nc([CH]O)cs1 + hydrogen atom ([H]) | 82.4 |
| C-O | [CH2]c1csc(C(C)=O)n1 + hydroxyl radical ([OH]) | 82.7 |
| C-C | methyl radical ([CH3]) + O=[C]c1nc(CO)cs1 | 88.8 |
| C-H | [CH2]C(=O)c1nc(CO)cs1 + hydrogen atom ([H]) | 95.9 |
| C-C | acetyl radical (C[C]=O) + OCc1cs[c]n1 | 98.2 |
| C-C | CC(=O)c1n[c]cs1 + [CH2]O | 102.7 |
| O-H | CC(=O)c1nc(C[O])cs1 + hydrogen atom ([H]) | 105.3 |
| C-H | CC(=O)c1nc(CO)[c]s1 + hydrogen atom ([H]) | 118.6 |